Geometry, calculated (gas phase, Å, at the energy minimum)

**NC(N)C(=O)NCC(=O)O, C4H9N3O3**

19
NC(N)C(=O)NCC(=O)O C4H9N3O3
N 1.0669 1.5936 -1.3787
C 0.7164 0.1907 -1.5100
N -0.0179 -0.1048 -2.7245
C -0.1507 -0.2643 -0.3378
O -0.7878 -1.3187 -0.3931
N -0.1236 0.5191 0.7424
C -0.9250 0.2453 1.9196
C -0.3838 -0.8991 2.7735
O -0.0903 -0.7553 3.9281
O -0.2824 -2.0758 2.1522
H 0.3434 2.1465 -1.8232
H 1.9329 1.7920 -1.8583
H 1.6469 -0.3810 -1.4086
H -0.5236 -0.9748 -2.6066
H 0.6098 -0.2080 -3.5093
H 0.4373 1.3540 0.6683
H -1.9390 -0.0077 1.6045
H -0.9508 1.1343 2.5391
H -0.5788 -1.9859 1.2223

Rotational constants (GHz): 3.074, 0.706, 0.621

**NC(N)C(=O)NCF, C3H8FN3O**

16
NC(N)C(=O)NCF C3H8FN3O
N 1.7881 0.3193 -0.3787
C 0.8118 0.6878 0.6342
N 1.1813 0.2778 1.9730
C -0.5535 0.0625 0.3242
O -1.3849 -0.1095 1.1933
N -0.7597 -0.2030 -0.9942
C -1.9378 -0.8392 -1.4458
F -1.7765 -2.2180 -1.4809
H 2.1746 -0.5846 -0.1306
H 2.5565 0.9749 -0.3780
H 0.6562 1.7692 0.5371
H 0.3397 0.1653 2.5261
H 1.7682 0.9679 2.4191
H 0.0529 -0.1262 -1.5857
H -2.7447 -0.6192 -0.7542
H -2.1723 -0.5250 -2.4589

Rotational constants (GHz): 3.750, 1.197, 1.024

**N[C@@H](O)C(=O)NCBr, C3H7BrN2O2**

15
N[C@@H](O)C(=O)NCBr C3H7BrN2O2
N -1.5299 -1.2323 0.1974
C -1.3294 -0.0611 -0.6136
O -2.3214 0.9152 -0.4513
C 0.0288 0.5706 -0.2983
O 0.1679 1.7790 -0.2874
N 1.0355 -0.3168 -0.0893
C 2.3190 0.1219 0.3044
Br 2.5026 0.2723 2.2611
H -2.3450 -1.7364 -0.1222
H -1.7089 -0.9523 1.1547
H -1.2979 -0.3929 -1.6566
H -1.8557 1.7625 -0.4090
H 0.7482 -1.2681 0.0821
H 2.4998 1.1180 -0.0779
H 3.0864 -0.5796 0.0058

Rotational constants (GHz): 3.062, 0.587, 0.560

**N[C@@H](O)C(=O)NCC(=O)O, C4H8N2O4**

18
N[C@@H](O)C(=O)NCC(=O)O C4H8N2O4
N 0.5205 -1.2204 1.9809
C 1.1849 0.0254 1.7030
O 2.5757 -0.0868 1.5638
C 0.6173 0.6326 0.4178
O 1.3483 1.1912 -0.3834
N -0.7233 0.5266 0.2794
C -1.3233 0.8549 -0.9804
C -1.1919 -0.2750 -1.9804
O -0.7277 -1.3571 -1.7484
O -1.6871 0.0860 -3.1763
H 0.8099 -1.5707 2.8831
H 0.7879 -1.9094 1.2874
H 0.9500 0.7073 2.5262
H 2.8020 0.4268 0.7747
H -1.1490 -0.1769 0.8631
H -0.8356 1.7351 -1.3933
H -2.3800 1.0835 -0.8542
H -1.5787 -0.6731 -3.7628

Rotational constants (GHz): 2.766, 0.723, 0.681

**N[C@@H](O)C(=O)NCC(F)F, C4H8F2N2O2**

18
N[C@@H](O)C(=O)NCC(F)F C4H8F2N2O2
N 1.3294 0.3835 -1.9652
C 0.1291 1.1115 -1.6556
O -0.8595 1.0033 -2.6450
C -0.4634 0.6355 -0.3273
O -1.6742 0.6289 -0.1557
N 0.4330 0.2809 0.6108
C 0.0069 -0.1677 1.9120
C -0.4353 -1.6114 1.8860
F 0.6141 -2.4040 1.5369
F -0.8204 -1.9767 3.1334
H 1.8135 0.8288 -2.7320
H 1.0853 -0.5512 -2.2708
H 0.4130 2.1606 -1.5194
H -1.6999 0.9421 -2.1688
H 1.3851 0.1684 0.3036
H -0.8313 0.4410 2.2435
H 0.8273 -0.0718 2.6198
H -1.2526 -1.8017 1.1937

Rotational constants (GHz): 2.732, 0.643, 0.584

**N[C@@H](O)C(=O)NCC=O, C4H8N2O3**

17
N[C@@H](O)C(=O)NCC=O C4H8N2O3
N -0.1093 -0.0594 2.2475
C -1.2116 -0.3910 1.3885
O -2.4205 0.2169 1.7622
C -0.9064 0.0007 -0.0594
O -1.8013 0.3944 -0.7956
N 0.3673 -0.1550 -0.4489
C 0.7748 0.1545 -1.7875
C 2.2669 0.0547 -1.9162
O 2.9959 -0.2260 -0.9973
H -0.2419 -0.4766 3.1578
H -0.0732 0.9439 2.3800
H -1.3194 -1.4806 1.4090
H -2.8395 0.4895 0.9328
H 1.0708 -0.3686 0.2424
H 0.3153 -0.5199 -2.5162
H 0.4652 1.1632 -2.0773
H 2.6667 0.2592 -2.9219

Rotational constants (GHz): 3.340, 0.890, 0.720